**Reaction energies (computed, gas phase, 298.15 K, from a machine-learned potential, ±0.03 eV)**

reaction,type,reaction enthalpy (eV),Gibbs energy of reaction (eV)
Nc1cccc(C=O)n1 + NO = Nc1cccc(C=NO)n1 + O,oxime formation,-0.567,-0.511
Nc1cccc(C=O)n1 + CN = CN=Cc1cccc(N)n1 + O,imine formation with methylamine,-0.251,-0.197
Nc1cccc(C=O)n1 + ClCl = Nc1ccc(Cl)c(C=O)n1 + Cl,chlorination of the aromatic ring,-1.035,-1.024
C=CN(C)CC(F)(F)F + Br = CC(Br)N(C)CC(F)(F)F,addition of hydrogen bromide to the C=C bond,-0.837,-0.376
C=CN(C)CC(F)(F)F + BrBr = CN(CC(F)(F)F)C(Br)CBr,addition of bromine to the C=C bond,-1.218,-0.732
C=CN(C)CC(F)(F)F + O = CC(O)N(C)CC(F)(F)F,addition of water to the C=C bond,-0.496,0.000
C=CN(C)CC(F)(F)F + ClCl = C=CN(C)C(Cl)C(F)(F)F + Cl,chlorination of a saturated carbon,-1.181,-1.153